# Enthalpies of homolysis of CC(=O)N=CCc1ccccc1 (computed, isolated molecules, 298.15 K, from a machine-learned potential, ±0.02 eV)

{"bond": "C-C", "radicals_formed": "[CH3] + O=[C]N=CCc1ccccc1", "enthalpy_of_homolysis_ev": 3.164}
{"bond": "C-N", "radicals_formed": "C[C]=O + [N]=CCc1ccccc1", "enthalpy_of_homolysis_ev": 3.311}
{"bond": "C-C", "radicals_formed": "[CH]=NC(C)=O + [CH2]c1ccccc1", "enthalpy_of_homolysis_ev": 3.457}
{"bond": "C-C", "radicals_formed": "[CH2]C=NC(C)=O + [c]1ccccc1", "enthalpy_of_homolysis_ev": 3.955}
{"bond": "C-H", "radicals_formed": "[CH2]C(=O)N=CCc1ccccc1 + [H]", "enthalpy_of_homolysis_ev": 4.207}
{"bond": "C-H", "radicals_formed": "CC(=O)N=[C]Cc1ccccc1 + [H]", "enthalpy_of_homolysis_ev": 4.268}
{"bond": "C-H", "radicals_formed": "CC(=O)N=C[CH]c1ccccc1 + [H]", "enthalpy_of_homolysis_ev": 3.451}
{"bond": "C-H", "radicals_formed": "CC(=O)N=CCc1[c]cccc1 + [H]", "enthalpy_of_homolysis_ev": 4.889}
{"bond": "C-H", "radicals_formed": "CC(=O)N=CCc1c[c]ccc1 + [H]", "enthalpy_of_homolysis_ev": 4.887}
{"bond": "C-H", "radicals_formed": "CC(=O)N=CCc1cc[c]cc1 + [H]", "enthalpy_of_homolysis_ev": 4.900}